A relaxed molecule, calculated positions (Å). Atoms in no particular order

atom x y z
N1 0.700 -0.499 1.529
F2 -0.571 -2.976 1.406
H3 1.597 2.088 -1.181
O4 -0.275 1.699 -2.759
C5 -1.491 -2.042 1.249
O6 -1.796 0.029 -2.142
C7 2.150 1.221 0.711
H8 3.034 1.822 0.855
C9 1.784 0.277 1.654
C10 1.350 1.364 -0.418
F11 -2.601 -2.623 0.810
C12 -0.023 -0.330 0.451
H13 -1.995 -0.612 -1.457
B14 -0.679 0.749 -1.872
O15 -1.154 -1.125 0.298
H16 2.369 0.124 2.550
C17 0.213 0.577 -0.589
F18 -1.749 -1.490 2.421
H19 -0.865 1.748 -3.515

SMILES: OB(O)c1cccnc1OC(F)(F)F